## Conformers of CN(/C=C\S)CC1CC1, computed (isolated molecules, atoms numbered as in the SMILES, hydrogens last, machine-learned potential, ±0.004 eV)

conformer: shape | energy above the lowest (eV)
1: C1-N2-C3-C4 82°; C3-C4-S5-H15 11°; C1-N2-C6-C7 -167°; N2-C6-C7-C8 -93° | 0.000
2: C1-N2-C3-C4 -154°; C3-C4-S5-H15 14°; C1-N2-C6-C7 -62°; N2-C6-C7-C8 161° | 0.018
3: C1-N2-C3-C4 154°; C3-C4-S5-H15 -15°; C1-N2-C6-C7 61°; N2-C6-C7-C8 153° | 0.018
4: C1-N2-C3-C4 -7°; C3-C4-S5-H15 125°; C1-N2-C6-C7 -70°; N2-C6-C7-C8 158° | 0.041
5: C1-N2-C3-C4 -180°; C3-C4-S5-H15 177°; C1-N2-C6-C7 -66°; N2-C6-C7-C8 -154° | 0.070